Effects of one substituent, calculated (isolated molecules, 298.15 K, from a machine-learned potential, ±0.02 eV)

Bond dissociation enthalpy

substituent       molecule                    product                             bond dissociation enthalpy (eV)
methoxymethyl     COCCc1cccc(C(N)=O)c1        COCCc1c[c]cc(C(N)=O)c1 + [H]        4.886
aminomethyl       NCCc1cccc(C(N)=O)c1         NCCc1c[c]cc(C(N)=O)c1 + [H]         4.886
H                 Cc1cccc(C(N)=O)c1           Cc1c[c]cc(C(N)=O)c1 + [H]           4.888
fluoromethyl      NC(=O)c1cccc(CCF)c1         NC(=O)c1c[c]cc(CCF)c1 + [H]         4.891
acetyl            CC(=O)Cc1cccc(C(N)=O)c1     CC(=O)Cc1c[c]cc(C(N)=O)c1 + [H]     4.893
hydroxymethyl     NC(=O)c1cccc(CCO)c1         NC(=O)c1c[c]cc(CCO)c1 + [H]         4.893
trifluoromethyl   NC(=O)c1cccc(CC(F)(F)F)c1   NC(=O)c1c[c]cc(CC(F)(F)F)c1 + [H]   4.906
trifluoromethoxy  NC(=O)c1cccc(COC(F)(F)F)c1  NC(=O)c1c[c]cc(COC(F)(F)F)c1 + [H]  4.909

substituent     molecule                                 product                                          bond dissociation enthalpy (eV)
H               CC(C(=O)O)c1ccc([N+](=O)[O-])cc1         C[C](C(=O)O)c1ccc([N+](=O)[O-])cc1 + [H]         3.687
carboxymethyl   O=C(O)CCC(C(=O)O)c1ccc([N+](=O)[O-])cc1  O=C(O)CC[C](C(=O)O)c1ccc([N+](=O)[O-])cc1 + [H]  3.715
difluoromethyl  O=C(O)C(CC(F)F)c1ccc([N+](=O)[O-])cc1    O=C(O)[C](CC(F)F)c1ccc([N+](=O)[O-])cc1 + [H]    3.733
cyclopropyl     O=C(O)C(CC1CC1)c1ccc([N+](=O)[O-])cc1    O=C(O)[C](CC1CC1)c1ccc([N+](=O)[O-])cc1 + [H]    3.757
ethynyl         C#CCC(C(=O)O)c1ccc([N+](=O)[O-])cc1      C#CC[C](C(=O)O)c1ccc([N+](=O)[O-])cc1 + [H]      3.764
allyl           C=CCCC(C(=O)O)c1ccc([N+](=O)[O-])cc1     C=CCC[C](C(=O)O)c1ccc([N+](=O)[O-])cc1 + [H]     3.776

Hydrogenation of the C=C bond with [H][H]

substituent        molecule           product           reaction enthalpy (eV)
silyl              N#CC1=CC1[SiH3]    N#CC1CC1[SiH3]    -2.518
dimethylphosphino  CP(C)C1C=C1C#N     CP(C)C1CC1C#N     -2.483
H                  N#CC1=CC1          N#CC1CC1          -2.422
cyclopropyl        N#CC1=CC1C1CC1     N#CC1CC1C1CC1     -2.386
2-thienyl          N#CC1=CC1c1cccs1   N#CC1CC1c1cccs1   -2.366
phenyl             N#CC1=CC1c1ccccc1  N#CC1CC1c1ccccc1  -2.329